## Calculated geometry and vibrations (gas phase, Å, at the energy minimum)

### C#CC/C=C\C(=O)C[Si](C)(C)C, C10H16OSi

Harmonic vibrations (cm^-1): 5, 26, 51, 58, 114, 125, 143, 158, 163, 175, 185, 203, 217, 226, 255, 310, 322, 375, 440, 517, 572, 639, 642, 656, 664, 680, 685, 705, 718, 736, 751, 817, 825, 853, 874, 877, 893, 925, 983, 1013, 1046, 1069, 1139, 1224, 1232, 1256, 1290, 1293, 1300, 1313, 1442, 1444, 1452, 1456, 1458, 1460, 1469, 1472, 1477, 1663, 1724, 2179, 3025, 3028, 3030, 3048, 3048, 3102, 3107, 3111, 3111, 3112, 3113, 3115, 3119, 3160, 3181, 3465
Zero-point energy: 143.4 kcal/mol
Entropy at 298.15 K (vibrations below 60 cm^-1 counted as 60): 536.8 J/(mol K)
Rotational constants (GHz): 2.112, 0.310, 0.300

28
C#CC/C=C\C(=O)C[Si](C)(C)C C10H16OSi
H -2.32 -6.57 1.33
H 1.96 4.04 -1.18
C -0.48 0.87 -1.22
C 1.25 3.33 -1.61
H 3.06 1.65 0.54
H -2.48 -2.38 0.66
C -0.09 -1.51 -0.44
H -1.35 1.48 -1.43
H -1.42 -2.50 2.03
H -0.06 0.50 -2.15
H 0.72 3.36 1.68
C 0.02 2.73 1.14
C -1.90 -4.35 1.16
H 0.36 3.90 -1.92
C -0.41 -2.67 0.15
O -1.78 -0.14 0.50
C 2.31 1.01 0.07
Si 0.80 2.00 -0.38
H 1.70 2.91 -2.51
C -2.11 -5.53 1.25
C -1.61 -2.92 1.04
H 0.79 -1.48 -1.06
H 2.07 0.21 0.78
H 2.77 0.55 -0.81
H -0.33 1.95 1.81
H -0.85 3.34 0.88
H 0.23 -3.52 -0.02
C -0.88 -0.26 -0.32

### c1nnc(C[C@H]2CSC[C@H]3CNCS[C@@H]32)o1, C10H15N3OS2

Harmonic vibrations (cm^-1): 22, 42, 54, 84, 113, 155, 174, 221, 252, 277, 316, 327, 351, 357, 377, 402, 433, 457, 503, 553, 656, 691, 702, 754, 764, 785, 789, 829, 835, 855, 887, 901, 932, 956, 960, 966, 989, 999, 1032, 1054, 1070, 1088, 1119, 1133, 1139, 1168, 1176, 1181, 1196, 1211, 1242, 1246, 1273, 1282, 1294, 1298, 1318, 1333, 1341, 1362, 1370, 1391, 1397, 1407, 1464, 1470, 1476, 1479, 1481, 1504, 1561, 1626, 2920, 2959, 2984, 3024, 3029, 3045, 3058, 3066, 3079, 3096, 3103, 3112, 3120, 3299, 3524
Zero-point energy: 159.1 kcal/mol
Entropy at 298.15 K (vibrations below 60 cm^-1 counted as 60): 505.0 J/(mol K)
Rotational constants (GHz): 0.744, 0.267, 0.210

31
c1nnc(C[C@H]2CSC[C@H]3CNCS[C@@H]32)o1 C10H15N3OS2
H -2.17 -1.57 -2.09
H 0.08 -0.95 -1.21
N 4.29 2.50 1.73
H -1.41 0.77 -2.47
O 2.59 1.32 2.49
C -2.63 -1.27 -1.13
H 2.44 -0.24 -0.43
S -0.36 -1.98 0.91
C 3.53 2.25 2.74
C -1.80 -0.13 -0.54
C -0.35 -0.59 -0.27
H 1.96 -0.90 1.13
C 0.55 0.52 0.30
H -1.63 -3.93 0.64
H 3.57 2.69 3.72
C -1.85 1.05 -1.50
C 1.98 0.00 0.52
H -1.00 -3.35 -0.92
H 0.13 0.85 1.25
C 2.84 1.00 1.19
N -2.76 -2.39 -0.21
H 1.26 2.49 -0.24
C -1.49 -3.05 0.01
H -2.24 0.16 0.41
H -3.63 -0.89 -1.35
C 0.60 1.72 -0.64
S -1.01 2.51 -0.87
H 1.00 1.43 -1.62
N 3.83 1.67 0.70
H -2.88 1.34 -1.67
H -3.43 -3.06 -0.57

### c1nnc(C[C@H]2CSC[C@@H]3CNCS[C@@H]32)o1, C10H15N3OS2

Harmonic vibrations (cm^-1): 28, 40, 60, 102, 125, 152, 174, 202, 263, 275, 298, 342, 351, 370, 394, 440, 446, 480, 608, 633, 656, 684, 690, 720, 747, 770, 790, 812, 830, 851, 871, 884, 894, 930, 951, 966, 980, 984, 1019, 1027, 1058, 1072, 1115, 1130, 1131, 1155, 1175, 1186, 1207, 1232, 1249, 1256, 1264, 1277, 1304, 1315, 1318, 1343, 1347, 1364, 1378, 1391, 1396, 1404, 1463, 1470, 1472, 1486, 1490, 1502, 1560, 1621, 3017, 3019, 3030, 3033, 3050, 3051, 3058, 3072, 3084, 3106, 3110, 3128, 3128, 3298, 3531
Zero-point energy: 159.7 kcal/mol
Entropy at 298.15 K (vibrations below 60 cm^-1 counted as 60): 499.7 J/(mol K)
Rotational constants (GHz): 0.591, 0.349, 0.282

31
c1nnc(C[C@H]2CSC[C@@H]3CNCS[C@@H]32)o1 C10H15N3OS2
C -2.66 0.38 -1.43
H -1.68 1.86 0.55
H -0.08 0.40 1.53
C -1.17 -1.43 1.51
O 2.03 2.01 0.43
S 0.27 -2.49 1.73
H 0.11 -3.01 -0.61
H 0.07 0.78 -0.87
C -0.82 -0.08 0.89
H 2.16 4.06 0.02
C -0.19 -0.22 -0.50
H -2.45 0.95 1.84
C 1.08 -1.08 -0.54
H -1.91 -1.96 0.90
N 3.15 1.34 -1.34
H -1.59 -1.28 2.50
H -3.56 -0.36 0.23
H -2.26 1.34 -1.76
H 1.38 -1.18 -1.59
N 3.08 2.74 -1.37
C 2.26 -0.41 0.20
C 2.42 3.07 -0.32
H 1.77 -3.06 0.00
C 0.84 -2.49 0.01
H 2.08 -0.39 1.27
H 3.16 -1.01 0.02
C -2.03 0.86 0.84
H -3.49 0.11 -2.08
C 2.53 0.96 -0.28
S -1.37 -0.89 -1.72
N -3.10 0.50 -0.07

### OCC[C@H]1COOO1, C4H8O4

Harmonic vibrations (cm^-1): 64, 120, 183, 240, 330, 372, 422, 512, 588, 688, 727, 740, 808, 865, 890, 926, 979, 1013, 1056, 1077, 1122, 1128, 1216, 1260, 1272, 1331, 1364, 1388, 1401, 1421, 1432, 1480, 1504, 1514, 3042, 3057, 3060, 3080, 3090, 3111, 3165, 3792
Zero-point energy: 81.2 kcal/mol
Entropy at 298.15 K (vibrations below 60 cm^-1 counted as 60): 360.9 J/(mol K)
Rotational constants (GHz): 3.328, 1.768, 1.563

16
OCC[C@H]1COOO1 C4H8O4
H -2.60 -0.03 -0.04
H 0.61 0.07 -1.77
O -1.32 -0.91 -1.39
H -1.35 1.02 -0.79
O -0.13 -1.65 0.34
O -1.14 -2.09 -0.59
C -0.60 -0.36 0.76
H 0.26 1.56 1.09
H 1.12 0.25 1.89
H -1.15 -0.46 1.69
H 2.42 1.21 0.04
C -1.57 0.05 -0.37
O 1.09 0.83 -1.43
C 0.62 0.54 0.96
C 1.64 0.48 -0.17
H 2.09 -0.51 -0.21

### CC(C)(C)[C@H]1CC[C@H]2C[C@H](Nc3ccccc3)CC[C@H]21, C19H29N

Harmonic vibrations (cm^-1): 31, 40, 44, 67, 90, 116, 132, 177, 208, 211, 222, 239, 260, 278, 283, 305, 312, 334, 342, 365, 385, 414, 422, 445, 467, 492, 519, 544, 550, 601, 625, 630, 631, 676, 704, 763, 784, 790, 820, 830, 845, 854, 864, 887, 904, 926, 945, 950, 957, 969, 974, 990, 996, 1010, 1013, 1015, 1033, 1039, 1049, 1056, 1064, 1084, 1095, 1102, 1129, 1145, 1163, 1171, 1187, 1196, 1201, 1231, 1243, 1248, 1257, 1266, 1281, 1288, 1299, 1306, 1317, 1320, 1332, 1343, 1345, 1357, 1360, 1364, 1383, 1390, 1393, 1399, 1404, 1410, 1418, 1432, 1470, 1484, 1486, 1491, 1493, 1494, 1498, 1503, 1513, 1516, 1519, 1526, 1530, 1544, 1637, 1656, 2979, 3000, 3008, 3019, 3021, 3024, 3025, 3036, 3038, 3039, 3051, 3064, 3069, 3082, 3086, 3088, 3093, 3098, 3101, 3104, 3107, 3113, 3144, 3164, 3180, 3189, 3202, 3210, 3577
Zero-point energy: 279.6 kcal/mol
Entropy at 298.15 K (vibrations below 60 cm^-1 counted as 60): 582.6 J/(mol K)
Rotational constants (GHz): 0.855, 0.142, 0.135

49
CC(C)(C)[C@H]1CC[C@H]2C[C@H](Nc3ccccc3)CC[C@H]21 C19H29N
H 1.41 -1.84 -0.13
C -0.53 -0.33 1.24
H 1.38 -1.05 -4.88
H -2.07 2.28 1.61
C 1.07 -0.92 -0.62
C -2.49 2.12 5.44
N 0.11 1.39 2.94
C -2.17 2.23 2.69
H -0.49 1.34 5.49
C 1.73 1.31 -1.28
H -0.12 -1.13 1.86
H 0.92 -2.75 -5.05
H 2.11 0.02 1.95
H 0.26 -4.09 -3.09
C -0.39 -0.69 -0.23
H 2.63 1.91 -1.44
C 1.71 0.76 1.24
H -0.82 0.11 -0.84
H -4.16 3.01 2.64
C -1.30 1.70 4.86
H -0.89 -0.64 -3.86
H 0.32 0.80 -2.86
H 2.99 -0.07 -0.25
C -1.12 1.75 3.48
C 1.39 -2.02 -4.38
H 0.10 -3.39 -1.48
C -0.82 -1.60 -3.35
H -2.60 2.07 6.52
C 0.68 -3.35 -2.41
H -1.58 -0.21 1.51
C 1.37 -0.96 -2.13
H -1.24 -2.35 -4.02
C 0.64 -1.96 -3.05
H -4.46 2.91 5.10
C -3.36 2.64 3.28
H 1.71 -3.64 -2.18
H -0.15 1.76 0.92
H -1.44 -1.56 -2.46
C 1.95 0.26 -0.18
H 1.98 0.72 -3.39
C 1.32 0.52 -2.55
H -0.98 -1.59 -0.44
C 0.24 0.95 1.56
H 2.43 -1.26 -2.18
H 2.43 -2.32 -4.23
H 0.94 2.01 -1.00
H 0.67 0.84 3.57
H 2.25 1.69 1.41
C -3.53 2.59 4.65